**Conformers (computed, gas phase, atoms numbered as in the SMILES, hydrogens last, ±0.1 kcal/mol)**

COC(=O)c1cnccc1P(C)C:

conformer: shape | ΔE (kcal/mol)
1: C1-O2-C3-O4 1°; O2-C3-C5-C6 15°; C9-C10-P11-C12 3° | 0.00
2: C1-O2-C3-O4 5°; O2-C3-C5-C6 -151°; C9-C10-P11-C12 -6° | 1.50
3: C1-O2-C3-O4 -1°; O2-C3-C5-C6 -44°; C9-C10-P11-C12 -109° | 3.59

CN(C)c1cc(OC(F)(F)F)ccc1N:

1: C1-N2-C4-C5 -105°; C5-C6-O7-C8 -91°; C6-O7-C8-F9 -180°; C13-C14-N15-H25 -154° | 0.00
2: C1-N2-C4-C5 -106°; C5-C6-O7-C8 9°; C6-O7-C8-F9 176°; C13-C14-N15-H25 -153° | 1.23

C=C(C=O)/C=C\NC(C)=O:

1: C1-C2-C3-O4 -179°; C1-C2-C5-C6 180°; C5-C6-N7-C8 180°; C6-N7-C8-C9 -178°; hydrogen bond N7-H···O4 1.82 Å | 0.00
2: C1-C2-C3-O4 180°; C1-C2-C5-C6 -179°; C5-C6-N7-C8 -180°; C6-N7-C8-C9 0°; hydrogen bond N7-H···O4 1.84 Å | 3.46
3: C1-C2-C3-O4 -175°; C1-C2-C5-C6 -34°; C5-C6-N7-C8 -178°; C6-N7-C8-C9 177° | 3.98
4: C1-C2-C3-O4 -175°; C1-C2-C5-C6 -31°; C5-C6-N7-C8 -180°; C6-N7-C8-C9 -5° | 5.02